Computed tautomers (gas phase, 298.15 K, ±0.5 kcal/mol)

tautomer A	tautomer B	ΔH (A to B) (kcal/mol)	ΔG (A to B) (kcal/mol)
C=C(O)C1CCCCC1C(C)C	CC(=O)C1CCCCC1C(C)C	-12.5	-13.2
CC(O)=C1CCCCC1C(C)C	CC(=O)C1CCCCC1C(C)C	-11.4	-11.5
COC(=O)c1cccc(C(O)C=O)c1	COC(=O)c1cccc(C(=O)CO)c1	-5.5	-5.5
COC(=O)c1cccc(C(O)=CO)c1	COC(=O)c1cccc(C(=O)CO)c1	-9.7	-9.3
O=C(OCCc1ccccc1)C1=CC=CC(=S)C1	O=C(OCCc1ccccc1)c1cccc(S)c1	-24.5	-24.3
C#CC1C(=C(O)OC)CCCC1C	C#CC1C(C)CCCC1C(=O)OC	-27.9	-27.4
COC(O)=C(CO)c1cccc(Br)c1NCc1cccs1	COC(=O)C(CO)c1cccc(Br)c1NCc1cccs1	-16.5	-15.8
CC(=O)N=C(O)CC=C(N)O	CC(=O)NC(=O)CCC(N)=O	-27.7	-28.7
C=C(O)NC(=O)CC=C(N)O	CC(=O)NC(=O)CCC(N)=O	-40.0	-40.8
CC(=O)NC(O)=CCC(=N)O	CC(=O)NC(=O)CCC(N)=O	-28.5	-29.1
CC(=O)N=C(O)CCC(N)=O	CC(=O)NC(=O)CCC(N)=O	-9.8	-10.0
CC(CCN(C)C)C(=N)O	CC(CCN(C)C)C(N)=O	-11.8	-12.2
CC(CCN(C)C)=C(N)O	CC(CCN(C)C)C(N)=O	-21.7	-21.5
N#CC=C(O)C=CCCO	N#CCC(=O)C=CCCO	-2.6	-2.9
N#CCC(O)=CC=CCO	N#CCC(=O)C=CCCO	-7.2	-7.3
N#CCC(=O)CC=CCO	N#CCC(=O)C=CCCO	-1.9	-2.5
N#CC=C(O)CC=CCO	N#CCC(=O)C=CCCO	-4.2	-5.8
c1n[nH]c(OC2OCC3CCCNC3S2)n1	c1nc(OC2OCC3CCCNC3S2)n[nH]1	-0.8	-0.7
c1nnc(OC2OCC3CCCNC3S2)[nH]1	c1nc(OC2OCC3CCCNC3S2)n[nH]1	-9.8	-10.5
CN(C)C=C(O)C=CCBr	CN(C)CC(=O)C=CCBr	-3.1	-3.2
CS(=O)c1ccc(C(=N)O)o1	CS(=O)c1ccc(C(N)=O)o1	-11.5	-11.8
COCCN(C)C(O)=C[Si](C)(C)C	COCCN(C)C(=O)C[Si](C)(C)C	-20.8	-21.1